Bond dissociation enthalpies, computed (gas phase, 298.15 K, ±0.02 eV)

CC#Cc1cc(Br)no1

bond: radicals formed | bond dissociation enthalpy (eV)
C-Br: CC#Cc1c[c]no1 + bromine atom ([Br]) | 3.598
C-H: [CH2]C#Cc1cc(Br)no1 + hydrogen atom ([H]) | 3.858
C-H: CC#Cc1[c]c(Br)no1 + hydrogen atom ([H]) | 5.331
C-C: methyl radical ([CH3]) + [C]#Cc1cc(Br)no1 | 5.483
C-C: [C]#CC + Brc1c[c]on1 | 6.298

CC(C)(C)CC(CCC(F)(F)F)C(C)(C)C

C-C: CC(C)(C)C[CH]CCC(F)(F)F + tert-butyl radical (C[C](C)C) | 3.420
C-C: tert-butyl radical (C[C](C)C) + [CH2]C(CCC(F)(F)F)C(C)(C)C | 3.549
C-C: [CH2]C(C)(C)C + CC(C)(C)[CH]CCC(F)(F)F | 3.596
C-C: CC(C)(C)[CH]CC(C)(C)C + [CH2]CC(F)(F)F | 3.614
C-C: C[C](C)C(CCC(F)(F)F)CC(C)(C)C + methyl radical ([CH3]) | 3.638
C-C: methyl radical ([CH3]) + C[C](C)CC(CCC(F)(F)F)C(C)(C)C | 3.687
C-C: [CH2]C(CC(C)(C)C)C(C)(C)C + [CH2]C(F)(F)F | 3.915
C-H: CC(C)(C)C[C](CCC(F)(F)F)C(C)(C)C + hydrogen atom ([H]) | 4.143
C-H: CC(C)(C)[CH]C(CCC(F)(F)F)C(C)(C)C + hydrogen atom ([H]) | 4.171
C-H: CC(C)(C)CC([CH]CC(F)(F)F)C(C)(C)C + hydrogen atom ([H]) | 4.193
C-H: CC(C)(C)CC(C[CH]C(F)(F)F)C(C)(C)C + hydrogen atom ([H]) | 4.362
C-C: [CH2]CC(CC(C)(C)C)C(C)(C)C + F[C](F)F | 4.389
C-H: [CH2]C(C)(C)C(CCC(F)(F)F)CC(C)(C)C + hydrogen atom ([H]) | 4.399
C-H: [CH2]C(C)(C)CC(CCC(F)(F)F)C(C)(C)C + hydrogen atom ([H]) | 4.410
C-F: CC(C)(C)CC(CC[C](F)F)C(C)(C)C + fluorine atom ([F]) | 5.545

CN(C)c1c(C(F)(F)F)cccc1S(C)(=O)=O

C-S: CN(C)c1c([S](=O)=O)cccc1C(F)(F)F + methyl radical ([CH3]) | 3.109
C-N: methyl radical ([CH3]) + C[N]c1c(C(F)(F)F)cccc1S(C)(=O)=O | 3.169
C-S: CN(C)c1[c]cccc1C(F)(F)F + C[S](=O)=O | 3.412
C-H: [CH2]N(C)c1c(C(F)(F)F)cccc1S(C)(=O)=O + hydrogen atom ([H]) | 3.942
C-N: C[N]C + CS(=O)(=O)c1[c]c(C(F)(F)F)ccc1 | 3.944
C-H: [CH2]S(=O)(=O)c1cccc(C(F)(F)F)c1N(C)C + hydrogen atom ([H]) | 4.477
C-C: CN(C)c1[c]cccc1S(C)(=O)=O + F[C](F)F | 4.498
C-H: CN(C)c1c(C(F)(F)F)[c]ccc1S(C)(=O)=O + hydrogen atom ([H]) | 4.902
C-H: CN(C)c1c(C(F)(F)F)c[c]cc1S(C)(=O)=O + hydrogen atom ([H]) | 4.945
C-H: CN(C)c1c(S(C)(=O)=O)[c]ccc1C(F)(F)F + hydrogen atom ([H]) | 4.967
C-F: CN(C)c1c([C](F)F)cccc1S(C)(=O)=O + fluorine atom ([F]) | 5.169

CCc1coc(CN)n1

C-N: [CH2]c1nc(CC)co1 + amino radical ([NH2]) | 3.178
C-C: methyl radical ([CH3]) + [CH2]c1coc(CN)n1 | 3.409
C-H: CCc1coc([CH]N)n1 + hydrogen atom ([H]) | 3.435
C-H: C[CH]c1coc(CN)n1 + hydrogen atom ([H]) | 3.821
N-H: CCc1coc(C[NH])n1 + hydrogen atom ([H]) | 4.369
C-H: [CH2]Cc1coc(CN)n1 + hydrogen atom ([H]) | 4.427
C-C: CCc1co[c]n1 + [CH2]N | 4.538
C-C: ethyl radical ([CH2]C) + NCc1n[c]co1 | 4.788
C-H: CCc1[c]oc(CN)n1 + hydrogen atom ([H]) | 5.243

COCCOC(=O)CBr

C-Br: [CH2]C(=O)OCCOC + bromine atom ([Br]) | 2.739
C-O: methyl radical ([CH3]) + [O]CCOC(=O)CBr | 3.646
C-O: methoxy radical (C[O]) + [CH2]COC(=O)CBr | 3.713
C-C: [CH2]OC + [CH2]OC(=O)CBr | 3.729
C-C: COCCO[C]=O + [CH2]Br | 3.846
C-O: [CH2]COC + [O]C(=O)CBr | 3.894
C-H: COCCOC(=O)[CH]Br + hydrogen atom ([H]) | 4.034
C-H: CO[CH]COC(=O)CBr + hydrogen atom ([H]) | 4.063
C-H: [CH2]OCCOC(=O)CBr + hydrogen atom ([H]) | 4.185
C-O: COCC[O] + O=[C]CBr | 4.222
C-H: COC[CH]OC(=O)CBr + hydrogen atom ([H]) | 4.279

O=Cc1nccs1

C-H: O=[C]c1nccs1 + hydrogen atom ([H]) | 4.021
C-C: formyl radical ([CH]=O) + [c]1nccs1 | 4.231
C-H: O=Cc1n[c]cs1 + hydrogen atom ([H]) | 4.980
C-H: O=Cc1nc[c]s1 + hydrogen atom ([H]) | 5.137

C=CC(P(C)c1ccnnc1OC(F)(F)F)C(C)(C)C

C-P: C=C[CH]C(C)(C)C + C[P]c1ccnnc1OC(F)(F)F | 2.419
C-C: C=C[CH]P(C)c1ccnnc1OC(F)(F)F + tert-butyl radical (C[C](C)C) | 3.077
C-P: C=CC([P]c1ccnnc1OC(F)(F)F)C(C)(C)C + methyl radical ([CH3]) | 3.191
C-O: C=CC(P(C)c1ccnnc1[O])C(C)(C)C + F[C](F)F | 3.713
C-C: C=CC([C](C)C)P(C)c1ccnnc1OC(F)(F)F + methyl radical ([CH3]) | 3.713
C-H: C=C[C](P(C)c1ccnnc1OC(F)(F)F)C(C)(C)C + hydrogen atom ([H]) | 3.761
C-P: C=CC([P]C)C(C)(C)C + FC(F)(F)Oc1[c]ccnn1 | 3.810
C-C: vinyl radical ([CH]=C) + CP([CH]C(C)(C)C)c1ccnnc1OC(F)(F)F | 4.161
C-H: [CH2]P(c1ccnnc1OC(F)(F)F)C(C=C)C(C)(C)C + hydrogen atom ([H]) | 4.238
C-H: [CH2]C(C)(C)C(C=C)P(C)c1ccnnc1OC(F)(F)F + hydrogen atom ([H]) | 4.409
C-H: C=[C]C(P(C)c1ccnnc1OC(F)(F)F)C(C)(C)C + hydrogen atom ([H]) | 4.637
C-O: C=CC(P(C)c1[c]nncc1)C(C)(C)C + [O]C(F)(F)F | 4.732
C-H: C=CC(P(C)c1c[c]nnc1OC(F)(F)F)C(C)(C)C + hydrogen atom ([H]) | 4.755
C-H: C=CC(P(C)c1[c]cnnc1OC(F)(F)F)C(C)(C)C + hydrogen atom ([H]) | 4.822
C-H: [CH]=CC(P(C)c1ccnnc1OC(F)(F)F)C(C)(C)C + hydrogen atom ([H]) | 4.836
C-F: C=CC(P(C)c1ccnnc1O[C](F)F)C(C)(C)C + fluorine atom ([F]) | 5.475

COC(=O)CC(=O)NCS(C)(=O)=O

C-S: [CH2]NC(=O)CC(=O)OC + C[S](=O)=O | 2.827
C-S: COC(=O)CC(=O)NC[S](=O)=O + methyl radical ([CH3]) | 3.115
C-C: [CH2]C(=O)OC + CS(=O)(=O)CN[C]=O | 3.737
C-C: CO[C]=O + [CH2]C(=O)NCS(C)(=O)=O | 3.909
C-O: methyl radical ([CH3]) + CS(=O)(=O)CNC(=O)CC([O])=O | 3.951
C-H: COC(=O)[CH]C(=O)NCS(C)(=O)=O + hydrogen atom ([H]) | 4.028
C-H: COC(=O)CC(=O)N[CH]S(C)(=O)=O + hydrogen atom ([H]) | 4.063
C-H: [CH2]OC(=O)CC(=O)NCS(C)(=O)=O + hydrogen atom ([H]) | 4.348
C-N: COC(=O)C[C]=O + CS(=O)(=O)C[NH] | 4.376
C-N: COC(=O)CC([NH])=O + [CH2]S(C)(=O)=O | 4.403
C-O: methoxy radical (C[O]) + CS(=O)(=O)CNC(=O)C[C]=O | 4.441
C-H: [CH2]S(=O)(=O)CNC(=O)CC(=O)OC + hydrogen atom ([H]) | 4.509
N-H: COC(=O)CC(=O)[N]CS(C)(=O)=O + hydrogen atom ([H]) | 4.863